Tautomers, calculated (isolated molecules, 298.15 K, ±0.5 kcal/mol)

| tautomer A | tautomer B | ΔH (A to B) (kcal/mol) | ΔG (A to B) (kcal/mol) | B at equilibrium (%) |
| --- | --- | --- | --- | --- |
| CS(=O)(=O)CC(=O)OCC(F)(F)F | CS(=O)(=O)C=C(O)OCC(F)(F)F | 15.1 | 15.6 | <1 |
| CS(=O)(=O)CC(=O)OCC1CC1 | CS(=O)(=O)C=C(O)OCC1CC1 | 15.5 | 15.9 | <1 |
| CS(=O)(=O)CC(=O)OCCC(=O)O | CS(=O)(=O)CC(=O)OCC=C(O)O | 20.4 | 20.7 | <1 |
| CS(=O)(=O)CC(=O)OCCC(=O)O | CS(=O)(=O)C=C(O)OCC=C(O)O | 37.9 | 38.4 | <1 |
| CS(=O)(=O)CC(=O)OCCC(=O)O | CS(=O)(=O)C=C(O)OCCC(=O)O | 17.2 | 16.5 | <1 |
| CS(=O)(=O)CC(=O)OCCN | CS(=O)(=O)C=C(O)OCCN | 16.1 | 16.3 | <1 |
| CS(=O)(=O)CC(=O)OCCO | CS(=O)(=O)C=C(O)OCCO | 17.6 | 17.2 | <1 |
| CS(=O)(=O)CC(=O)OCO | CS(=O)(=O)C=C(O)OCO | 15.0 | 15.6 | <1 |
| CS(=O)(=O)CC(=O)OCc1ccccc1 | CS(=O)(=O)C=C(O)OCc1ccccc1 | 15.7 | 16.4 | <1 |
| CS(=O)(=O)COC(=O)CBr | CS(=O)(=O)COC(O)=CBr | 22.3 | 22.8 | <1 |
| CS(=O)(=O)COC(=O)CC(=O)O | CS(=O)(=O)COC(O)=CC(=O)O | 10.1 | 11.0 | <1 |
| CS(=O)(=O)COC(=O)CC(=O)O | CS(=O)(=O)COC(=O)C=C(O)O | 8.3 | 9.2 | <1 |
| CS(=O)(=O)COC(=O)CC(F)F | CS(=O)(=O)COC(O)=CC(F)F | 21.6 | 21.8 | <1 |
| CS(=O)(=O)COC(=O)CC=O | CS(=O)(=O)COC(=O)C=CO | -2.4 | -1.6 | 94 |
| CS(=O)(=O)COC(=O)CCN | CS(=O)(=O)COC(O)=CCN | 24.5 | 24.0 | <1 |